Electron affinities of radicals (calculated, isolated molecules, 298.15 K, from a machine-learned potential, ±2 kJ/mol)

| radical | anion | electron affinity (kJ/mol) |
| --- | --- | --- |
| [CH2]S(=O)(=O)CSSCP(C)C | [CH2-]S(=O)(=O)CSSCP(C)C | 257 |
| CP(C)CSS[CH]S(C)(=O)=O | CP(C)CSS[CH-]S(C)(=O)=O | 283 |